# Vibrations, computed (isolated molecules, harmonic)

## CC(C)(C)CC(=S)c1ccccc1, C12H16S

Frequencies (harmonic, cm-1): 27, 42, 66, 116, 184, 208, 234, 255, 275, 289, 305, 354, 378, 385, 407, 421, 445, 483, 540, 624, 632, 699, 733, 756, 794, 854, 880, 921, 940, 952, 955, 963, 987, 991, 1009, 1016, 1048, 1051, 1077, 1102, 1163, 1175, 1203, 1223, 1232, 1266, 1291, 1321, 1331, 1352, 1356, 1402, 1407, 1432, 1478, 1483, 1484, 1489, 1491, 1510, 1513, 1520, 1526, 1622, 1641, 3022, 3026, 3031, 3047, 3097, 3100, 3103, 3106, 3108, 3112, 3116, 3184, 3192, 3202, 3208, 3213
Zero-point energy: 6.768 eV
Entropy at 298.15 K (vibrations below 60 cm^-1 counted as 60): 473.3 J/(mol K)
Rotational constants (GHz): 1.061, 0.500, 0.401

## CC(C)(C)CC(N)=S, C6H13NS

Frequencies (harmonic, cm-1): 27, 100, 180, 234, 267, 275, 301, 306, 316, 371, 390, 420, 428, 462, 598, 627, 770, 794, 916, 928, 954, 955, 965, 1012, 1057, 1061, 1158, 1236, 1274, 1311, 1323, 1361, 1401, 1405, 1418, 1433, 1483, 1486, 1489, 1494, 1512, 1514, 1523, 1641, 3016, 3019, 3025, 3033, 3092, 3101, 3105, 3108, 3112, 3113, 3125, 3584, 3724
Zero-point energy: 5.042 eV
Entropy at 298.15 K (vibrations below 60 cm^-1 counted as 60): 402.2 J/(mol K)
Rotational constants (GHz): 2.689, 1.100, 0.956

## CC(C)C(=S)CC(C)(C)C, C9H18S

Frequencies (harmonic, cm-1): 35, 56, 102, 148, 205, 232, 241, 245, 263, 271, 291, 298, 320, 358, 381, 401, 430, 444, 531, 640, 725, 765, 879, 920, 923, 938, 952, 954, 963, 978, 1023, 1048, 1074, 1111, 1136, 1179, 1215, 1232, 1266, 1290, 1327, 1336, 1348, 1387, 1400, 1402, 1406, 1421, 1431, 1480, 1485, 1489, 1490, 1492, 1494, 1505, 1511, 1514, 1516, 1522, 3017, 3022, 3025, 3032, 3035, 3039, 3048, 3092, 3098, 3102, 3103, 3103, 3108, 3113, 3116, 3121, 3121, 3130
Zero-point energy: 6.871 eV
Entropy at 298.15 K (vibrations below 60 cm^-1 counted as 60): 458.6 J/(mol K)
Rotational constants (GHz): 1.572, 0.746, 0.651

## CC(C)C(=S)CCC#N, C7H11NS

Frequencies (harmonic, cm-1): 45, 71, 80, 102, 214, 226, 244, 256, 271, 308, 373, 450, 504, 510, 543, 726, 769, 891, 937, 948, 974, 994, 1013, 1094, 1118, 1157, 1192, 1214, 1250, 1299, 1320, 1348, 1386, 1401, 1404, 1422, 1461, 1475, 1496, 1501, 1513, 1518, 2297, 3035, 3038, 3040, 3073, 3074, 3080, 3114, 3118, 3122, 3127, 3127
Zero-point energy: 4.542 eV
Entropy at 298.15 K (vibrations below 60 cm^-1 counted as 60): 429.5 J/(mol K)
Rotational constants (GHz): 1.865, 0.773, 0.619

## CC(C)C(=S)CCCl, C6H11ClS

Frequencies (harmonic, cm-1): 26, 57, 84, 190, 227, 229, 244, 277, 294, 359, 456, 504, 587, 666, 692, 884, 908, 938, 945, 977, 995, 1076, 1112, 1144, 1186, 1227, 1237, 1256, 1330, 1353, 1384, 1397, 1404, 1422, 1459, 1480, 1493, 1499, 1510, 1517, 3025, 3038, 3040, 3073, 3094, 3103, 3114, 3118, 3120, 3128, 3168
Zero-point energy: 4.342 eV
Entropy at 298.15 K (vibrations below 60 cm^-1 counted as 60): 415.2 J/(mol K)
Rotational constants (GHz): 1.748, 0.955, 0.797

## CC(C)C(=S)CCO, C6H12OS

Frequencies (harmonic, cm-1): 51, 52, 154, 206, 225, 238, 270, 274, 302, 379, 453, 465, 519, 580, 660, 862, 891, 933, 937, 976, 1000, 1055, 1106, 1120, 1151, 1197, 1225, 1247, 1266, 1345, 1384, 1387, 1402, 1407, 1421, 1431, 1441, 1495, 1500, 1504, 1512, 1518, 3018, 3036, 3038, 3039, 3062, 3069, 3105, 3115, 3118, 3121, 3128, 3793
Zero-point energy: 4.723 eV
Entropy at 298.15 K (vibrations below 60 cm^-1 counted as 60): 406.4 J/(mol K)
Rotational constants (GHz): 2.276, 1.124, 0.961